Distorted molecules, calculated positions (Å) and forces (kcal/mol/Å, ±0.2). Atoms in the order of the SMILES, hydrogens last

C=C[C@@H](N/C=C/CC)[N+](=O)[O-]

Energy above the relaxed shape: 34.6 kcal/mol

C1: at (3.507, 1.693, -0.379); force (5.3, -126.8, -60.3)
C2: at (2.354, 2.017, 0.079); force (-19.4, 61.7, 22.8)
C3: at (1.173, 1.253, -0.035); force (-66.8, -109.7, 10.3)
N4: at (1.389, -0.181, -0.277); force (-27.1, 34.7, -18.9)
C5: at (0.276, -1.043, -0.450); force (-46.4, 45.5, -7.0)
C6: at (-1.051, -0.652, -0.615); force (61.0, -53.0, 21.1)
C7: at (-2.097, -1.701, -0.771); force (-80.2, 110.2, -31.8)
C8: at (-3.149, -1.719, 0.345); force (-57.1, 8.3, -39.4)
N9: at (0.375, 1.351, 1.357); force (21.2, 56.3, -54.5)
O10: at (-0.296, 2.346, 1.469); force (-27.8, 26.2, -5.0)
O11: at (0.627, 0.608, 2.221); force (17.7, -65.9, 53.3)
H12: at (3.684, 0.677, -0.935); force (-9.0, 47.4, 28.2)
H13: at (4.276, 2.314, -0.330); force (74.3, 57.7, 6.0)
H14: at (2.234, 3.015, 0.485); force (-3.2, -1.5, 4.2)
H15: at (0.404, 1.575, -0.725); force (2.4, 10.7, -4.8)
H16: at (2.080, -0.566, 0.307); force (20.7, -9.3, 16.3)
H17: at (0.532, -2.087, -0.528); force (2.1, -1.6, 0.4)
H18: at (-1.430, 0.317, -0.435); force (1.1, 25.5, -0.6)
H19: at (-2.630, -1.503, -1.775); force (11.1, -3.0, 31.7)
H20: at (-1.762, -2.606, -0.889); force (56.5, -114.2, -11.3)
H21: at (-4.060, -2.427, 0.086); force (46.0, 26.8, 12.5)
H22: at (-3.622, -0.704, 0.433); force (12.0, -19.5, 3.8)
H23: at (-2.701, -1.998, 1.262); force (5.6, -6.5, 23.0)

Nc1ccc([C@@H](F)C[C@@H]2CO2)cc1

Energy above the relaxed shape: 14.6 kcal/mol

N1: at (-1.695, -2.270, 3.060); force (23.3, -75.4, -56.8)
C2: at (-0.821, -1.640, 2.156); force (-15.8, 18.4, 22.9)
C3: at (-0.201, -2.333, 1.136); force (16.5, -13.5, -5.4)
C4: at (0.632, -1.671, 0.242); force (-6.3, -14.3, -7.0)
C5: at (0.802, -0.293, 0.343); force (25.5, -46.3, -52.8)
C6: at (1.617, 0.380, -0.716); force (0.1, -5.5, -9.1)
F7: at (2.786, -0.364, -1.049); force (-24.8, 10.6, 6.6)
C8: at (0.844, 0.679, -2.003); force (25.1, -3.2, 5.4)
C9: at (-0.337, 1.518, -1.747); force (18.6, 72.0, -42.1)
C10: at (-0.718, 2.637, -2.680); force (76.0, -35.8, 38.5)
O11: at (-0.019, 2.928, -1.424); force (-22.2, -24.4, -14.1)
C12: at (0.130, 0.370, 1.296); force (-0.5, 68.0, 35.9)
C13: at (-0.644, -0.246, 2.245); force (1.7, -46.8, -25.6)
H14: at (-1.841, -1.824, 3.891); force (-7.0, 31.7, 53.6)
H15: at (-1.485, -3.292, 3.208); force (-9.0, 41.1, -5.8)
H16: at (-0.277, -3.415, 1.095); force (-4.2, 1.9, -2.2)
H17: at (1.105, -2.237, -0.574); force (-2.7, 8.3, 12.8)
H18: at (1.924, 1.311, -0.328); force (17.8, 25.5, 9.6)
H19: at (1.527, 1.163, -2.707); force (-3.2, 0.4, 2.5)
H20: at (0.537, -0.249, -2.423); force (-7.3, -21.3, -11.2)
H21: at (-1.121, 1.127, -1.201); force (-31.4, -17.3, 30.2)
H22: at (-0.101, 2.815, -3.531); force (7.9, -0.5, -12.0)
H23: at (-1.680, 2.959, -2.759); force (-59.0, 18.7, 2.5)
H24: at (0.272, 1.464, 1.378); force (-3.7, -14.5, -2.7)
H25: at (-1.159, 0.275, 2.982); force (-15.2, 22.6, 26.3)

CC(=O)C[SiH2]OCc1ccco1

Energy above the relaxed shape: 51.7 kcal/mol

C1: at (-1.619, 0.768, -1.916); force (-59.0, 31.2, -21.7)
C2: at (-1.517, 1.899, -0.888); force (34.9, -39.7, -10.6)
O3: at (-2.288, 2.792, -0.832); force (-50.3, 48.7, -5.6)
C4: at (-0.427, 1.867, 0.115); force (23.6, -191.3, -28.8)
Si5: at (-1.030, 0.839, 1.691); force (-9.4, 28.2, -20.2)
O6: at (-1.449, -0.733, 1.504); force (53.1, -50.0, -10.0)
C7: at (-0.285, -1.784, 1.415); force (-56.9, 6.1, -65.6)
C8: at (0.814, -1.387, 0.508); force (18.2, 11.9, 16.6)
C9: at (2.133, -0.945, 0.747); force (-81.0, -31.9, 108.7)
C10: at (2.684, -0.888, -0.466); force (174.3, 72.6, -28.5)
C11: at (1.823, -1.208, -1.384); force (-57.5, -0.2, -104.4)
O12: at (0.610, -1.512, -0.844); force (16.1, -2.1, 22.3)
H13: at (-2.514, 0.994, -2.687); force (37.7, -18.0, 51.8)
H14: at (-1.644, -0.189, -1.400); force (-5.5, -2.4, -6.8)
H15: at (-0.783, 0.820, -2.554); force (32.4, -4.1, -12.0)
H16: at (-0.155, 2.736, 0.457); force (32.6, 113.6, 38.8)
H17: at (0.547, 1.202, -0.214); force (-51.5, 41.5, 11.4)
H18: at (-2.329, 1.459, 2.050); force (6.6, -1.1, 4.5)
H19: at (0.042, 1.014, 2.684); force (0.9, -1.5, 3.5)
H20: at (-0.702, -2.772, 1.012); force (0.0, 38.3, 14.3)
H21: at (0.085, -1.964, 2.359); force (14.5, -1.3, 50.0)
H22: at (2.573, -0.811, 1.781); force (-13.8, -1.3, -38.2)
H23: at (3.773, -0.396, -0.610); force (-63.2, -36.6, -2.1)
H24: at (1.818, -1.071, -2.496); force (3.0, -10.7, 32.6)

OCC/C=C\C=C\CCl

Energy above the relaxed shape: 89.7 kcal/mol

O1: at (2.365, -0.696, 0.175); force (-59.3, -99.0, -3.0)
C2: at (2.603, 0.511, 0.670); force (85.2, 63.8, -64.8)
C3: at (1.450, 1.467, 0.593); force (-8.0, 33.8, -101.3)
C4: at (0.235, 1.172, 1.495); force (116.6, 13.4, -148.8)
C5: at (-0.654, 0.379, 1.036); force (-133.6, -59.1, 15.7)
C6: at (-0.938, -0.296, -0.332); force (-47.5, 42.9, 60.1)
C7: at (-2.220, -0.818, -0.485); force (90.7, 1.4, -67.2)
C8: at (-2.480, -1.292, -1.926); force (-181.7, -53.5, 151.6)
Cl9: at (-2.803, -3.192, -1.847); force (11.8, 31.4, -4.1)
H10: at (1.656, -1.080, 0.735); force (13.1, -3.1, -17.6)
H11: at (3.522, 0.773, -0.159); force (-50.6, 13.0, 59.8)
H12: at (3.054, 0.416, 1.627); force (9.0, 10.7, 28.1)
H13: at (1.851, 2.465, 0.621); force (2.8, 14.9, 30.3)
H14: at (1.238, 1.657, -0.665); force (-3.5, -31.6, 74.5)
H15: at (0.557, 1.429, 2.374); force (-0.6, 34.1, 126.5)
H16: at (-1.495, 0.373, 1.878); force (25.0, -26.5, -48.4)
H17: at (-0.266, -0.040, -1.162); force (-7.9, -12.7, 9.1)
H18: at (-2.869, -1.046, 0.335); force (-8.4, 1.7, 1.3)
H19: at (-3.507, -0.982, -2.268); force (25.2, -2.3, 7.7)
H20: at (-1.860, -1.138, -2.622); force (121.6, 26.7, -109.6)

C#CC/C(O)=C/S(C)(=O)=O

Energy above the relaxed shape: 96.4 kcal/mol

C1: at (-1.308, 1.213, 3.131); force (52.8, -25.6, 541.7)
C2: at (-1.413, 1.244, 2.084); force (-74.5, 22.2, -646.3)
C3: at (-1.700, 1.379, 0.452); force (-70.3, 95.4, 144.7)
C4: at (-0.704, 0.901, -0.391); force (127.6, -109.3, 51.9)
O5: at (-0.945, 0.948, -1.600); force (-61.2, 36.9, -111.4)
C6: at (0.411, 0.140, 0.048); force (-32.0, 27.4, 49.2)
S7: at (1.587, -0.594, -0.946); force (-55.4, 199.5, -102.8)
C8: at (1.371, -2.138, -0.822); force (-19.3, -186.4, 46.3)
O9: at (2.875, -0.216, -0.495); force (23.8, -7.0, -2.6)
O10: at (1.115, -0.188, -2.403); force (41.2, -35.5, 85.2)
H11: at (-1.247, 1.070, 4.165); force (3.4, 3.6, 13.1)
H12: at (-2.743, 1.050, 0.226); force (24.5, -8.2, 3.2)
H13: at (-1.848, 2.544, 0.359); force (13.5, -45.7, -3.1)
H14: at (-0.281, 0.480, -2.151); force (19.8, -3.7, -2.0)
H15: at (0.622, 0.040, 1.148); force (-6.1, 4.8, -31.0)
H16: at (1.373, -2.508, 0.239); force (18.3, 17.2, -15.2)
H17: at (2.118, -2.682, -1.387); force (6.9, -0.1, -1.1)
H18: at (0.414, -2.556, -1.079); force (-13.1, 14.5, -20.0)

N#Cc1cc(-c2cccs2)on1

Energy above the relaxed shape: 89.8 kcal/mol

N1: at (-2.129, 0.844, 4.708); force (-13.3, 38.2, 153.8)
C2: at (-2.108, 0.588, 3.631); force (24.3, -39.6, -160.9)
C3: at (-1.689, 0.238, 2.294); force (41.8, 30.6, 16.4)
C4: at (-0.276, 0.545, 1.677); force (-63.1, 28.4, 153.5)
C5: at (-0.465, -0.054, 0.580); force (124.9, 36.7, -141.8)
C6: at (0.380, 0.083, -0.704); force (-7.1, -90.0, 22.5)
C7: at (0.240, -0.798, -1.801); force (51.8, 92.6, -8.8)
C8: at (1.326, -0.483, -2.675); force (-71.6, -102.1, -152.2)
C9: at (2.342, 0.271, -2.272); force (71.3, -40.4, -88.1)
S10: at (2.028, 0.460, -0.748); force (22.2, 92.6, 168.2)
O11: at (-1.586, -0.526, 0.377); force (-145.1, -78.7, -52.2)
N12: at (-2.495, -0.377, 1.474); force (55.7, 10.2, -6.2)
H13: at (0.570, 1.056, 2.087); force (-1.7, 2.0, 4.4)
H14: at (-0.627, -1.124, -2.219); force (-54.9, -32.0, -13.5)
H15: at (1.272, -0.974, -3.832); force (6.4, 34.0, 75.7)
H16: at (3.361, 0.220, -2.803); force (-41.5, 17.5, 29.2)